Conformers (computed, isolated molecules, atoms numbered as in the SMILES, hydrogens last, from a machine-learned potential, ±0.4 kJ/mol)

Nc1ccc(-c2ccc(C=O)[nH]2)cc1

| conformer | shape | relative energy (kJ/mol) |
| --- | --- | --- |
| 1 | H15-N1-C2-C3 157°; C4-C5-C6-C7 25°; C8-C9-C10-O11 -180° | 0.00 |
| 2 | H15-N1-C2-C3 25°; C4-C5-C6-C7 -152°; C8-C9-C10-O11 0° | 17.11 |

CC(=O)N[C@H]1C(=O)OC[C@@H]1[SiH3]

| conformer | shape | relative energy (kJ/mol) |
| --- | --- | --- |
| 1 | C1-C2-N4-C5 -170°; C2-N4-C5-C6 169° | 0.00 |
| 2 | C1-C2-N4-C5 169°; C2-N4-C5-C6 -52° | 16.18 |
| 3 | C1-C2-N4-C5 172°; C2-N4-C5-C6 -53° | 19.73 |
| 4 | C1-C2-N4-C5 -170°; C2-N4-C5-C6 173° | 22.23 |
| 5 | C1-C2-N4-C5 16°; C2-N4-C5-C6 77° | 28.29 |

CC#C[C@H](CO)CCC

| conformer | shape | relative energy (kJ/mol) |
| --- | --- | --- |
| 1 | C3-C4-C5-O6 58°; C4-C5-O6-H16 -54°; C3-C4-C7-C8 -58°; C4-C7-C8-C9 -61° | 0.00 |
| 2 | C3-C4-C5-O6 -59°; C4-C5-O6-H16 55°; C3-C4-C7-C8 -62°; C4-C7-C8-C9 179° | 0.26 |
| 3 | C3-C4-C5-O6 56°; C4-C5-O6-H16 -52°; C3-C4-C7-C8 -173°; C4-C7-C8-C9 176° | 2.22 |
| 4 | C3-C4-C5-O6 -63°; C4-C5-O6-H16 56°; C3-C4-C7-C8 -176°; C4-C7-C8-C9 175° | 2.26 |
| 5 | C3-C4-C5-O6 56°; C4-C5-O6-H16 -52°; C3-C4-C7-C8 -178°; C4-C7-C8-C9 58° | 3.59 |